# Isomers of C9H18O2, computed (isolated molecules, 298.15 K, from a machine-learned potential, ±0.9 kJ/mol)

isomer	enthalpy above the lowest of these (kJ/mol)
CC(C)(C)[C@@H]1CO[C@H](CO)C1	0
CC(C)(C)[C@@H]1CO[C@@H](CO)C1	0